Reaction thermochemistry, computed (gas phase, 298.15 K, ±0.6 kcal/mol):

reaction                                                                              type                                             ΔH (kcal/mol)  ΔG (kcal/mol)  log10 K
OCc1ncc(F)cn1 + chlorine (ClCl) -> OC(Cl)c1ncc(F)cn1 + hydrogen chloride (Cl)         chlorination of a saturated carbon               -32.0          -31.1          22.8
OCc1ncc(F)cn1 + chlorine (ClCl) -> OCc1ncc(F)c(Cl)n1 + hydrogen chloride (Cl)         chlorination of the aromatic ring                -28.6          -28.1          20.6
OCc1ncc(F)cn1 + nitric acid (O[N+](=O)[O-]) -> O=[N+]([O-])c1nc(CO)ncc1F + water (O)  nitration of the aromatic ring with nitric acid  -20.4          -19.3          14.2
OCc1ncc(F)cn1 -> O=Cc1ncc(F)cn1 + hydrogen ([H][H])                                   loss of hydrogen from the alcohol                22.2           13.5           -9.9
OCc1ncc(F)cn1 + methane (C) -> methanol (CO) + Cc1ncc(F)cn1                           exchange of groups with methane                  5.7            3.2            -2.3
OCc1ncc(O)cn1 + chlorine (ClCl) -> Oc1cnc(C(O)Cl)nc1 + hydrogen chloride (Cl)         chlorination of a saturated carbon               -32.5          -31.6          23.2
OCc1ncc(O)cn1 + methane (C) -> methanol (CO) + Cc1ncc(O)cn1                           exchange of groups with methane                  6.1            3.5            -2.6
OCc1ncc(O)cn1 + nitric acid (O[N+](=O)[O-]) -> O=[N+]([O-])c1nc(CO)ncc1O + water (O)  nitration of the aromatic ring with nitric acid  -30.3          -28.5          20.9
OCc1ncc(O)cn1 + chlorine (ClCl) -> OCc1ncc(O)c(Cl)n1 + hydrogen chloride (Cl)         chlorination of the aromatic ring                -32.4          -31.7          23.2
OCc1ncc(O)cn1 -> O=Cc1ncc(O)cn1 + hydrogen ([H][H])                                   loss of hydrogen from the alcohol                21.4           12.8           -9.4
OCc1ncc(S)cn1 + methane (C) -> methanol (CO) + Cc1ncc(S)cn1                           exchange of groups with methane                  5.9            3.4            -2.5
OCc1ncc(S)cn1 + nitric acid (O[N+](=O)[O-]) -> O=[N+]([O-])c1nc(CO)ncc1S + water (O)  nitration of the aromatic ring with nitric acid  -24.7          -22.7          16.6
OCc1ncc(S)cn1 + chlorine (ClCl) -> OCc1ncc(S)c(Cl)n1 + hydrogen chloride (Cl)         chlorination of the aromatic ring                -30.9          -30.1          22.1
OCc1ncc(S)cn1 -> O=Cc1ncc(S)cn1 + hydrogen ([H][H])                                   loss of hydrogen from the alcohol                21.9           13.7           -10.1
OCc1ncc(S)cn1 + chlorine (ClCl) -> OC(Cl)c1ncc(S)cn1 + hydrogen chloride (Cl)         chlorination of a saturated carbon               -32.2          -31.2          22.9